## Calculated bond lengths and angles (gas phase, atoms numbered as in the SMILES, hydrogens last)

### C=CC/C=C/C=C/C=C\CCO

{"bond": "C1=C2", "length_angstrom": 1.332}
{"bond": "C2-C3", "length_angstrom": 1.502}
{"bond": "C3-C4", "length_angstrom": 1.499}
{"bond": "C4=C5", "length_angstrom": 1.341}
{"bond": "C5-C6", "length_angstrom": 1.447}
{"bond": "C6=C7", "length_angstrom": 1.348}
{"bond": "C7-C8", "length_angstrom": 1.448}
{"bond": "C8=C9", "length_angstrom": 1.345}
{"bond": "C9-C10", "length_angstrom": 1.502}
{"bond": "C10-C11", "length_angstrom": 1.526}
{"bond": "C11-O12", "length_angstrom": 1.418}

{"angle": "C1-C2-C3", "value_degrees": 124.2}
{"angle": "C2-C3-C4", "value_degrees": 111.7}
{"angle": "C3-C4-C5", "value_degrees": 124.5}
{"angle": "C4-C5-C6", "value_degrees": 123.6}
{"angle": "C5-C6-C7", "value_degrees": 123.9}
{"angle": "C6-C7-C8", "value_degrees": 123.1}
{"angle": "C7-C8-C9", "value_degrees": 125.6}
{"angle": "C8-C9-C10", "value_degrees": 125.4}
{"angle": "C9-C10-C11", "value_degrees": 111.9}
{"angle": "C10-C11-O12", "value_degrees": 112.4}

### C[C@H](Cl)CCC=O

{"bond": "C1-C2", "length_angstrom": 1.512}
{"bond": "C2-Cl3", "length_angstrom": 1.807}
{"bond": "C2-C4", "length_angstrom": 1.518}
{"bond": "C4-C5", "length_angstrom": 1.518}
{"bond": "C5-C6", "length_angstrom": 1.502}
{"bond": "C6=O7", "length_angstrom": 1.208}

{"angle": "C1-C2-Cl3", "value_degrees": 108.9}
{"angle": "C1-C2-C4", "value_degrees": 112.4}
{"angle": "Cl3-C2-C4", "value_degrees": 109.4}
{"angle": "C2-C4-C5", "value_degrees": 114.3}
{"angle": "C4-C5-C6", "value_degrees": 113.9}
{"angle": "C5-C6-O7", "value_degrees": 124.4}

### O=C(O)[C@]12CCCC[C@H]1NCC[C@H]2F

{"bond": "O1=C2", "length_angstrom": 1.202}
{"bond": "C2-O3", "length_angstrom": 1.355}
{"bond": "C2-C4", "length_angstrom": 1.520}
{"bond": "C4-C5", "length_angstrom": 1.532}
{"bond": "C5-C6", "length_angstrom": 1.528}
{"bond": "C6-C7", "length_angstrom": 1.525}
{"bond": "C7-C8", "length_angstrom": 1.526}
{"bond": "C8-C9", "length_angstrom": 1.524}
{"bond": "C9-N10", "length_angstrom": 1.455}
{"bond": "N10-C11", "length_angstrom": 1.455}
{"bond": "C11-C12", "length_angstrom": 1.528}
{"bond": "C12-C13", "length_angstrom": 1.509}
{"bond": "C13-F14", "length_angstrom": 1.394}
{"bond": "C9-C4", "length_angstrom": 1.563}
{"bond": "C13-C4", "length_angstrom": 1.534}

{"angle": "O1-C2-O3", "value_degrees": 121.7}
{"angle": "O1-C2-C4", "value_degrees": 126.3}
{"angle": "O3-C2-C4", "value_degrees": 112.0}
{"angle": "C2-C4-C5", "value_degrees": 109.4}
{"angle": "C2-C4-C9", "value_degrees": 110.1}
{"angle": "C2-C4-C13", "value_degrees": 106.8}
{"angle": "C5-C4-C9", "value_degrees": 110.7}
{"angle": "C5-C4-C13", "value_degrees": 112.3}
{"angle": "C9-C4-C13", "value_degrees": 107.5}
{"angle": "C4-C5-C6", "value_degrees": 112.7}
{"angle": "C5-C6-C7", "value_degrees": 111.9}
{"angle": "C6-C7-C8", "value_degrees": 110.9}
{"angle": "C7-C8-C9", "value_degrees": 112.1}
{"angle": "C8-C9-N10", "value_degrees": 110.0}

### COCSc1[nH]ncc1C=O

{"bond": "C1-O2", "length_angstrom": 1.421}
{"bond": "O2-C3", "length_angstrom": 1.399}
{"bond": "C3-S4", "length_angstrom": 1.820}
{"bond": "S4-C5", "length_angstrom": 1.745}
{"bond": "C5:N6", "length_angstrom": 1.348}
{"bond": "N6:N7", "length_angstrom": 1.353}
{"bond": "N7:C8", "length_angstrom": 1.321}
{"bond": "C8:C9", "length_angstrom": 1.416}
{"bond": "C9-C10", "length_angstrom": 1.455}
{"bond": "C10=O11", "length_angstrom": 1.213}
{"bond": "C9:C5", "length_angstrom": 1.390}

{"angle": "C1-O2-C3", "value_degrees": 113.0}
{"angle": "O2-C3-S4", "value_degrees": 114.3}
{"angle": "C3-S4-C5", "value_degrees": 98.5}
{"angle": "S4-C5-N6", "value_degrees": 123.6}
{"angle": "S4-C5-C9", "value_degrees": 130.1}
{"angle": "N6-C5-C9", "value_degrees": 106.2}
{"angle": "C5-N6-N7", "value_degrees": 113.1}
{"angle": "N6-N7-C8", "value_degrees": 104.6}
{"angle": "N7-C8-C9", "value_degrees": 111.9}
{"angle": "C8-C9-C10", "value_degrees": 128.5}
{"angle": "C8-C9-C5", "value_degrees": 104.2}
{"angle": "C10-C9-C5", "value_degrees": 127.2}
{"angle": "C9-C10-O11", "value_degrees": 123.9}